Bonds broken and formed, calculated (isolated molecules, 298.15 K, bond dissociation enthalpies in kcal/mol, ±0.5 kcal/mol):

CC(=O)N1CCC(N(C)C)CC1=O + chlorine (ClCl) -> hydrogen chloride (Cl) + CN(C)C1CCN(C(=O)CCl)C(=O)C1
Broken: H-C in CC(=O)N1CCC(N(C)C)CC1=O 97.8, Cl-Cl in chlorine (ClCl) 57.8
Formed: H-Cl in hydrogen chloride (Cl) 103.0, C-Cl in CN(C)C1CCN(C(=O)CCl)C(=O)C1 76.7
ΔH = 155.6 - 179.7 = -24.1 kcal/mol

CC(=S)OCC=O + ammonia (N) -> NCC=O + CC(O)=S
Broken: C-O in CC(=S)OCC=O 54.7, N-H in ammonia (N) 107.2
Formed: C-N in NCC=O 79.3, O-H in CC(O)=S 84.6
ΔH = 161.9 - 163.9 = -2.0 kcal/mol

CC(C)(C)CN=CCCl + chlorine (ClCl) -> hydrogen chloride (Cl) + CC(C)(C)CN=CC(Cl)Cl
Broken: H-C in CC(C)(C)CN=CCCl 87.0, Cl-Cl in chlorine (ClCl) 57.8
Formed: H-Cl in hydrogen chloride (Cl) 103.0, C-Cl in CC(C)(C)CN=CC(Cl)Cl 68.3
ΔH = 144.8 - 171.3 = -26.5 kcal/mol

CS(=O)C1=CC1C=O + chlorine (ClCl) -> hydrogen chloride (Cl) + CS(=O)C1=CC1(Cl)C=O
Broken: H-C in CS(=O)C1=CC1C=O 91.3, Cl-Cl in chlorine (ClCl) 57.8
Formed: H-Cl in hydrogen chloride (Cl) 103.0, C-Cl in CS(=O)C1=CC1(Cl)C=O 74.9
ΔH = 149.1 - 177.9 = -28.8 kcal/mol

(2-oxopropyl)cyclopropane (CC(=O)CC1CC1) + chloromethane (CCl) -> acetone (CC(C)=O) + chloromethylcyclopropane (ClCC1CC1)
Broken: C-C in (2-oxopropyl)cyclopropane (CC(=O)CC1CC1) 80.3, C-Cl in chloromethane (CCl) 83.6
Formed: C-C in acetone (CC(C)=O) 84.2, C-Cl in chloromethylcyclopropane (ClCC1CC1) 82.3
ΔH = 163.9 - 166.5 = -2.6 kcal/mol